Calculated electron affinities of radicals (gas phase, 298.15 K, machine-learned potential, ±0.6 kcal/mol):

radical	anion	electron affinity (kcal/mol)
[NH]Cc1nnc(N)o1	[NH-]Cc1nnc(N)o1	29.9
CCC1[CH]C(=O)N(Cc2ccccc2)C1	CCC1[CH-]C(=O)N(Cc2ccccc2)C1	38.5
[CH2]C(=O)Nc1cccc(CCOC(C)=O)c1	[CH2-]C(=O)Nc1cccc(CCOC(C)=O)c1	45.4
CC(=O)C[C](S)C(=O)NCCc1ccccc1	CC(=O)C[C-](S)C(=O)NCCc1ccccc1	49.5
[CH2]C(=O)OCCc1cccc(NC(C)=O)c1	[CH2-]C(=O)OCCc1cccc(NC(C)=O)c1	51.2
NC(=O)C[CH]C(=O)O	NC(=O)C[CH-]C(=O)O	53.2
CC(C)(C)C1CC([S])CO1	CC(C)(C)C1CC([S-])CO1	54.7
[CH2]C(=O)C(C=O)C=CSC	[CH2-]C(=O)C(C=O)C=CSC	55.4
[NH]c1nnc(CN)o1	[NH-]c1nnc(CN)o1	55.9
NC(=O)[CH]CC(=O)O	NC(=O)[CH-]CC(=O)O	56.2
CSC=C[C](C=O)C(C)=O	CSC=C[C-](C=O)C(C)=O	57.8
[CH2]C(=O)CC(S)C(=O)NCCc1ccccc1	[CH2-]C(=O)CC(S)C(=O)NCCc1ccccc1	59.3
CC(=O)[CH]C(S)C(=O)NCCc1ccccc1	CC(=O)[CH-]C(S)C(=O)NCCc1ccccc1	62.2
CC(=O)[N]c1cccc(CCOC(C)=O)c1	CC(=O)[N-]c1cccc(CCOC(C)=O)c1	65.2
CC(=O)CC([S])C(=O)NCCc1ccccc1	CC(=O)CC([S-])C(=O)NCCc1ccccc1	66.5
CCC(=O)[N]CCl	CCC(=O)[N-]CCl	74.3
CC(=O)CC(S)C(=O)[N]CCc1ccccc1	CC(=O)CC(S)C(=O)[N-]CCc1ccccc1	78.1
NC(=O)CCC([O])=O	NC(=O)CCC(=O)[O-]	92.6